Bond dissociation enthalpies (computed, isolated molecules, 298.15 K, some bonds left out, machine-learned potential, ±1.8 kJ/mol):

**NC1CC=CCC1**

{"bond": "C-H", "radicals_formed": "NC1C[CH]C=CC1 + [H]", "bond_dissociation_enthalpy_kj_per_mol": 351.3}
{"bond": "C-H", "radicals_formed": "NC1[CH]C=CCC1 + [H]", "bond_dissociation_enthalpy_kj_per_mol": 354.5}
{"bond": "C-N", "radicals_formed": "[NH2] + [CH]1CC=CCC1", "bond_dissociation_enthalpy_kj_per_mol": 362.1}
{"bond": "C-H", "radicals_formed": "N[C]1CC=CCC1 + [H]", "bond_dissociation_enthalpy_kj_per_mol": 382.0}
{"bond": "C-H", "radicals_formed": "NC1[CH]CC=CC1 + [H]", "bond_dissociation_enthalpy_kj_per_mol": 416.7}
{"bond": "N-H", "radicals_formed": "[NH]C1CC=CCC1 + [H]", "bond_dissociation_enthalpy_kj_per_mol": 420.7}
{"bond": "C-H", "radicals_formed": "NC1C[C]=CCC1 + [H]", "bond_dissociation_enthalpy_kj_per_mol": 457.5}
{"bond": "C-H", "radicals_formed": "NC1CC=[C]CC1 + [H]", "bond_dissociation_enthalpy_kj_per_mol": 459.1}

**CON1CC1C#N**

{"bond": "N-O", "radicals_formed": "C[O] + N#CC1C[N]1", "bond_dissociation_enthalpy_kj_per_mol": 227.0}
{"bond": "C-O", "radicals_formed": "[CH3] + N#CC1CN1[O]", "bond_dissociation_enthalpy_kj_per_mol": 289.9}
{"bond": "C-H", "radicals_formed": "[CH2]ON1CC1C#N + [H]", "bond_dissociation_enthalpy_kj_per_mol": 413.2}
{"bond": "C-H", "radicals_formed": "CON1C[C]1C#N + [H]", "bond_dissociation_enthalpy_kj_per_mol": 424.9}
{"bond": "C-H", "radicals_formed": "CON1[CH]C1C#N + [H]", "bond_dissociation_enthalpy_kj_per_mol": 443.4}
{"bond": "C-C", "radicals_formed": "CON1[CH]C1 + [C]#N", "bond_dissociation_enthalpy_kj_per_mol": 517.8}

**FCc1cnn[nH]1**

{"bond": "C-H", "radicals_formed": "F[CH]c1cnn[nH]1 + [H]", "bond_dissociation_enthalpy_kj_per_mol": 370.4}
{"bond": "C-F", "radicals_formed": "[F] + [CH2]c1cnn[nH]1", "bond_dissociation_enthalpy_kj_per_mol": 409.7}
{"bond": "N-H", "radicals_formed": "FCC1=CN=N[N]1 + [H]", "bond_dissociation_enthalpy_kj_per_mol": 441.9}
{"bond": "C-C", "radicals_formed": "[CH2]F + [c]1cnn[nH]1", "bond_dissociation_enthalpy_kj_per_mol": 465.2}
{"bond": "C-H", "radicals_formed": "FCc1[c]nn[nH]1 + [H]", "bond_dissociation_enthalpy_kj_per_mol": 501.1}

**C#CCOC(C)=S**

{"bond": "C-O", "radicals_formed": "C#C[CH2] + CC([O])=S", "bond_dissociation_enthalpy_kj_per_mol": 208.0}
{"bond": "C-H", "radicals_formed": "C#C[CH]OC(C)=S + [H]", "bond_dissociation_enthalpy_kj_per_mol": 367.7}
{"bond": "C-C", "radicals_formed": "C#CCO[C]=S + [CH3]", "bond_dissociation_enthalpy_kj_per_mol": 379.6}
{"bond": "C-H", "radicals_formed": "C#CCOC([CH2])=S + [H]", "bond_dissociation_enthalpy_kj_per_mol": 383.2}
{"bond": "C-O", "radicals_formed": "C#CC[O] + C[C]=S", "bond_dissociation_enthalpy_kj_per_mol": 399.2}
{"bond": "C-C", "radicals_formed": "[C]#C + [CH2]OC(C)=S", "bond_dissociation_enthalpy_kj_per_mol": 506.4}
{"bond": "C-H", "radicals_formed": "[C]#CCOC(C)=S + [H]", "bond_dissociation_enthalpy_kj_per_mol": 560.0}

**BCOC(F)(F)F**

{"bond": "C-H", "radicals_formed": "B[CH]OC(F)(F)F + [H]", "bond_dissociation_enthalpy_kj_per_mol": 354.3}
{"bond": "C-O", "radicals_formed": "B[CH2] + [O]C(F)(F)F", "bond_dissociation_enthalpy_kj_per_mol": 371.6}
{"bond": "C-B", "radicals_formed": "[BH2] + [CH2]OC(F)(F)F", "bond_dissociation_enthalpy_kj_per_mol": 431.1}
{"bond": "B-H", "radicals_formed": "[BH]COC(F)(F)F + [H]", "bond_dissociation_enthalpy_kj_per_mol": 441.9}
{"bond": "C-F", "radicals_formed": "BCO[C](F)F + [F]", "bond_dissociation_enthalpy_kj_per_mol": 540.4}

**O=C=Cc1ccco1**

{"bond": "C-H", "radicals_formed": "O=C=[C]c1ccco1 + [H]", "bond_dissociation_enthalpy_kj_per_mol": 376.4}
{"bond": "C-C", "radicals_formed": "[CH]=C=O + [c]1ccco1", "bond_dissociation_enthalpy_kj_per_mol": 485.3}
{"bond": "C-H", "radicals_formed": "O=C=Cc1c[c]co1 + [H]", "bond_dissociation_enthalpy_kj_per_mol": 501.7}
{"bond": "C-H", "radicals_formed": "O=C=Cc1[c]cco1 + [H]", "bond_dissociation_enthalpy_kj_per_mol": 504.0}
{"bond": "C-H", "radicals_formed": "O=C=Cc1cc[c]o1 + [H]", "bond_dissociation_enthalpy_kj_per_mol": 504.2}

**C#CCCC=S**

{"bond": "C-C", "radicals_formed": "C#C[CH2] + [CH2]C=S", "bond_dissociation_enthalpy_kj_per_mol": 244.8}
{"bond": "C-H", "radicals_formed": "C#CC[CH]C=S + [H]", "bond_dissociation_enthalpy_kj_per_mol": 334.1}
{"bond": "C-C", "radicals_formed": "C#CC[CH2] + [CH]=S", "bond_dissociation_enthalpy_kj_per_mol": 356.9}
{"bond": "C-H", "radicals_formed": "C#C[CH]CC=S + [H]", "bond_dissociation_enthalpy_kj_per_mol": 372.7}
{"bond": "C-H", "radicals_formed": "C#CCC[C]=S + [H]", "bond_dissociation_enthalpy_kj_per_mol": 383.8}
{"bond": "C-C", "radicals_formed": "[C]#C + [CH2]CC=S", "bond_dissociation_enthalpy_kj_per_mol": 522.2}
{"bond": "C-H", "radicals_formed": "[C]#CCCC=S + [H]", "bond_dissociation_enthalpy_kj_per_mol": 558.4}

**COc1cncnc1**

{"bond": "C-O", "radicals_formed": "[CH3] + [O]c1cncnc1", "bond_dissociation_enthalpy_kj_per_mol": 281.6}
{"bond": "C-H", "radicals_formed": "[CH2]Oc1cncnc1 + [H]", "bond_dissociation_enthalpy_kj_per_mol": 411.5}
{"bond": "C-O", "radicals_formed": "C[O] + [c]1cncnc1", "bond_dissociation_enthalpy_kj_per_mol": 425.7}
{"bond": "C-H", "radicals_formed": "COc1[c]ncnc1 + [H]", "bond_dissociation_enthalpy_kj_per_mol": 439.4}
{"bond": "C-H", "radicals_formed": "COc1cn[c]nc1 + [H]", "bond_dissociation_enthalpy_kj_per_mol": 460.4}